# Calculated reaction thermochemistry (isolated molecules, 298.15 K, from a machine-learned potential, ±0.7 kcal/mol)

reaction: type; ΔH (kcal/mol)
- CCCO (1-propanol) + N#CC(O)O = N#CC(O)(O)CCO + C (methane): reverse of the exchange of groups with methane; -12.2
- C#CCCC(=O)OC(=O)C(Cl)S(C)(=O)=O + Cl (hydrogen chloride) = C#CCCC(=O)OC(=O)CS(C)(=O)=O + ClCl (chlorine): reverse of the chlorination of a saturated carbon; 22.2